## Enthalpies of isomers, computed (gas phase, 298.15 K, ±0.3 kcal/mol)

### C11H14N6O5S

isomer: ΔH relative to the lowest isomer listed (kcal/mol)
CCOc1cc(/C=N/OCOC)n(C(N)=O)c1Oc1nnsn1: 1.0
CCOc1cc(/C=N\OCOC)n(C(N)=O)c1Oc1nnsn1: 0.0

### C16H24BrNO6

O=C(O)[C@@]1(Br)CCOC[C@@H]1/N=C\[C@@H]1CC[C@@H](CO)[C@@H](O[C@H]2CO2)C1: 13.8
O=C(O)[C@@]1(Br)CCOC[C@@H]1/N=C/[C@H]1CC[C@@H](CO)[C@@H](O[C@H]2CO2)C1: 5.3
O=C(O)[C@@]1(Br)CCOC[C@@H]1/N=C/[C@H]1CC[C@H](CO)[C@H](O[C@H]2CO2)C1: 0.0
O=C(O)[C@@]1(Br)CCOC[C@@H]1/N=C/[C@H]1CC[C@H](CO)[C@@H](O[C@H]2CO2)C1: 5.0

### C6H10Cl2F3N3O

CN1[C@@](Cl)(C(F)(F)F)[C@@H](NN)C[C@@]1(O)Cl: 2.6
CN1[C@@](Cl)(C(F)(F)F)[C@H](NN)C[C@@]1(O)Cl: 0.7
CN1[C@@](O)(Cl)C[C@H](NN)[C@]1(Cl)C(F)(F)F: 1.0
CN1[C@@](O)(Cl)C[C@@H](NN)[C@]1(Cl)C(F)(F)F: 0.0

### C9H13F3

CC(C)(C)/C=C\C=C\C(F)(F)F: 4.4
CC(C)(C)/C=C/C=C/C(F)(F)F: 0.0
CC(C)(C)/C=C\C=C/C(F)(F)F: 7.1
CC(C)(C)/C=C/C=C\C(F)(F)F: 2.7

### C16H27FN4OS

FC1(/C=C/[C@@H]2CN[C@]3(NC[C@H]4NCCCO4)CSCN[C@@H]23)CC1: 0.0
FC1(/C=C/[C@@H]2CN[C@]3(NC[C@H]4NCCCO4)CSCN[C@H]23)CC1: 1.4
FC1(/C=C/[C@@H]2CN[C@@]3(NC[C@@H]4NCCCO4)CSCN[C@H]23)CC1: 1.7

### C8H9N

C/C=C\c1ccncc1: 2.1
C/C=C/c1ccncc1: 0.0